A relaxed molecule, calculated positions (Å). Atoms in the order of the SMILES, hydrogens last

C=CC[C@H](Br)CCC#CC

Angles: C1–C2–C3 124°, C2–C3–C4 111°, C3–C4–Br5 108°, C3–C4–C6 113°, Br5–C4–C6 110°, C4–C6–C7 114°, C6–C7–C8 112°, C7–C8–C9 178°, C8–C9–C10 178°

atom x y z
C1 3.17 1.30 -0.14
C2 2.40 0.43 0.52
C3 2.10 -0.96 0.04
C4 0.60 -1.16 -0.17
Br5 0.27 -3.07 -0.47
C6 0.05 -0.36 -1.34
C7 -1.47 -0.41 -1.46
C8 -2.14 0.11 -0.27
C9 -2.65 0.54 0.74
C10 -3.30 1.05 1.94
H11 3.63 1.04 -1.08
H12 3.36 2.29 0.25
H13 1.94 0.73 1.46
H14 2.63 -1.16 -0.89
H15 2.44 -1.68 0.79
H16 0.05 -0.93 0.73
H17 0.37 0.68 -1.20
H18 0.51 -0.72 -2.27
H19 -1.78 0.17 -2.33
H20 -1.79 -1.44 -1.64
H21 -4.00 1.84 1.70
H22 -3.84 0.25 2.45
H23 -2.56 1.45 2.63